Conformers, computed (gas phase, atoms numbered as in the SMILES, hydrogens last, machine-learned potential, ±0.4 kJ/mol)

Nc1cc(S(=O)(=O)c2cc(Br)cc(C(F)(F)F)c2Cl)on1

conformer: shape | relative energy (kJ/mol)
1: H22-N1-C2-C3 -37°; C3-C4-S5-O6 -125°; C4-S5-C8-C9 116°; C12-C13-C14-F15 0° | 0.0
2: H22-N1-C2-C3 -38°; C3-C4-S5-O6 163°; C4-S5-C8-C9 116°; C12-C13-C14-F15 120° | 6.8
3: H22-N1-C2-C3 -39°; C3-C4-S5-O6 -167°; C4-S5-C8-C9 -118°; C12-C13-C14-F15 119° | 7.5
4: H22-N1-C2-C3 -37°; C3-C4-S5-O6 6°; C4-S5-C8-C9 2°; C12-C13-C14-F15 -1° | 12.7

Nc1cc(S(=O)(=O)c2ccc3cnccc3c2)c[nH]1

1: H20-N1-C2-C3 -82°; C3-C4-S5-O6 38°; C4-S5-C8-C9 -75° | 0.0
2: H20-N1-C2-C3 -66°; C3-C4-S5-O6 36°; C4-S5-C8-C9 -76° | 0.1
3: H20-N1-C2-C3 39°; C3-C4-S5-O6 28°; C4-S5-C8-C9 74° | 1.3
4: H20-N1-C2-C3 65°; C3-C4-S5-O6 -167°; C4-S5-C8-C9 -85° | 1.3

Nc1cc(S(=O)(=O)c2ccncn2)c2ccc(CO)cc2c1

1: H23-N1-C2-C3 158°; C3-C4-S5-O6 1°; C4-S5-C8-C9 -134°; C16-C17-C18-O19 -179°; C17-C18-O19-H33 179° | 0.0
2: H23-N1-C2-C3 -160°; C3-C4-S5-O6 144°; C4-S5-C8-C9 109°; C16-C17-C18-O19 -165°; C17-C18-O19-H33 64° | 0.5
3: H23-N1-C2-C3 -29°; C3-C4-S5-O6 11°; C4-S5-C8-C9 111°; C16-C17-C18-O19 -179°; C17-C18-O19-H33 179° | 1.9
4: H23-N1-C2-C3 -160°; C3-C4-S5-O6 144°; C4-S5-C8-C9 107°; C16-C17-C18-O19 -177°; C17-C18-O19-H33 -179° | 1.9
5: H23-N1-C2-C3 27°; C3-C4-S5-O6 2°; C4-S5-C8-C9 -131°; C16-C17-C18-O19 -50°; C17-C18-O19-H33 173° | 2.2

Nc1cc(S(N)(=O)=O)ccc1OC(F)(F)F

1: H17-N1-C2-C3 25°; C3-C4-S5-N6 90°; C4-S5-N6-H20 114°; C10-C11-O12-C13 78°; C11-O12-C13-F14 174° | 0.0
2: H17-N1-C2-C3 26°; C3-C4-S5-N6 90°; C4-S5-N6-H20 -116°; C10-C11-O12-C13 -81°; C11-O12-C13-F14 62° | 0.9
3: H17-N1-C2-C3 26°; C3-C4-S5-N6 -92°; C4-S5-N6-H20 120°; C10-C11-O12-C13 -80°; C11-O12-C13-F14 -178° | 1.2
4: H17-N1-C2-C3 160°; C3-C4-S5-N6 88°; C4-S5-N6-H20 -119°; C10-C11-O12-C13 13°; C11-O12-C13-F14 174° | 2.0

Nc1cc(S)c(/C=N/O)c2ccc(F)cc12

1: H17-N1-C2-C3 -16°; C3-C4-S5-H20 -170°; C4-C6-C7-N8 -31°; C7-N8-O9-H22 178° | 0.0
2: H17-N1-C2-C3 15°; C3-C4-S5-H20 -19°; C4-C6-C7-N8 152°; C7-N8-O9-H22 177° | 1.4
3: H17-N1-C2-C3 -145°; C3-C4-S5-H20 141°; C4-C6-C7-N8 143°; C7-N8-O9-H22 179° | 1.6

Nc1cc(S)c(NCc2cccnc2)nn1

1: H17-N1-C2-C3 38°; C3-C4-S5-H20 139°; C4-C6-N7-C8 -169°; C6-N7-C8-C9 73°; N7-C8-C9-C10 -94° | 0.0
2: H17-N1-C2-C3 38°; C3-C4-S5-H20 144°; C4-C6-N7-C8 -174°; C6-N7-C8-C9 178°; N7-C8-C9-C10 60° | 2.4
3: H17-N1-C2-C3 -166°; C3-C4-S5-H20 143°; C4-C6-N7-C8 -177°; C6-N7-C8-C9 -81°; N7-C8-C9-C10 105° | 2.7
4: H17-N1-C2-C3 -169°; C3-C4-S5-H20 -140°; C4-C6-N7-C8 177°; C6-N7-C8-C9 83°; N7-C8-C9-C10 -101° | 3.1
5: H17-N1-C2-C3 -36°; C3-C4-S5-H20 138°; C4-C6-N7-C8 -168°; C6-N7-C8-C9 73°; N7-C8-C9-C10 78° | 4.0